# Vibrations, calculated (isolated molecules, harmonic)

## CON1CC[C@@H](C(C)C)CC1=O, C9H17NO2

Frequencies (harmonic, cm-1): 47, 58, 85, 123, 155, 166, 197, 213, 234, 246, 301, 346, 359, 378, 424, 447, 484, 500, 534, 623, 676, 729, 824, 884, 906, 930, 947, 973, 980, 1017, 1027, 1083, 1115, 1127, 1156, 1176, 1180, 1191, 1202, 1214, 1240, 1260, 1272, 1307, 1319, 1347, 1357, 1365, 1384, 1407, 1408, 1424, 1437, 1462, 1471, 1486, 1491, 1495, 1506, 1512, 1520, 1525, 1533, 1753, 2987, 3005, 3014, 3030, 3030, 3033, 3035, 3036, 3098, 3101, 3105, 3107, 3120, 3122, 3124, 3136, 3154
Zero-point energy: 675 kJ/mol
Entropy at 298.15 K (vibrations below 60 cm^-1 counted as 60): 469.7 J/(mol K)
Rotational constants (GHz): 2.077, 0.508, 0.428

## C=C/C=C\[C@@H]1C[C@@H]1SC, C8H12S

Frequencies (harmonic, cm-1): 27, 90, 118, 124, 172, 172, 192, 274, 332, 354, 430, 502, 651, 673, 687, 740, 812, 835, 842, 921, 922, 936, 969, 980, 984, 1021, 1025, 1067, 1076, 1122, 1131, 1205, 1222, 1282, 1316, 1328, 1355, 1358, 1414, 1475, 1482, 1491, 1492, 1641, 1697, 3042, 3132, 3144, 3145, 3146, 3150, 3151, 3170, 3172, 3188, 3239, 3242
Zero-point energy: 466 kJ/mol
Entropy at 298.15 K (vibrations below 60 cm^-1 counted as 60): 422.3 J/(mol K)
Rotational constants (GHz): 2.597, 0.674, 0.587

## CCCOCO, C4H10O2

Frequencies (harmonic, cm-1): 44, 107, 172, 205, 291, 330, 373, 465, 616, 766, 895, 928, 952, 1045, 1081, 1084, 1140, 1166, 1182, 1278, 1295, 1322, 1384, 1396, 1417, 1426, 1452, 1486, 1504, 1517, 1525, 1531, 2989, 3040, 3041, 3042, 3071, 3085, 3101, 3114, 3133, 3837
Zero-point energy: 376 kJ/mol
Entropy at 298.15 K (vibrations below 60 cm^-1 counted as 60): 354.9 J/(mol K)
Rotational constants (GHz): 10.235, 1.635, 1.517

## COOC(=O)CC(C)=O, C5H8O4

Frequencies (harmonic, cm-1): 32, 57, 74, 109, 120, 187, 202, 300, 337, 386, 458, 476, 541, 644, 747, 829, 860, 896, 934, 993, 1034, 1041, 1153, 1181, 1192, 1222, 1279, 1346, 1401, 1452, 1456, 1474, 1479, 1486, 1513, 1782, 1847, 3046, 3046, 3071, 3116, 3129, 3137, 3153, 3168
Zero-point energy: 343 kJ/mol
Entropy at 298.15 K (vibrations below 60 cm^-1 counted as 60): 422.5 J/(mol K)
Rotational constants (GHz): 3.360, 0.947, 0.865

## CC(=O)N[C@@H](Oc1ccc(CF)cc1)n1ncnn1, C11H12FN5O2

Frequencies (harmonic, cm-1): 21, 29, 32, 49, 51, 64, 75, 84, 98, 156, 180, 221, 265, 291, 308, 342, 379, 418, 430, 484, 511, 521, 589, 592, 608, 639, 655, 706, 719, 739, 792, 842, 844, 871, 899, 901, 968, 986, 988, 1001, 1003, 1022, 1029, 1039, 1046, 1063, 1097, 1137, 1153, 1168, 1206, 1210, 1247, 1255, 1258, 1265, 1283, 1317, 1334, 1358, 1368, 1402, 1408, 1411, 1428, 1461, 1476, 1495, 1496, 1519, 1539, 1561, 1638, 1665, 1768, 3058, 3064, 3120, 3129, 3135, 3172, 3182, 3183, 3204, 3210, 3297, 3628
Zero-point energy: 621 kJ/mol
Entropy at 298.15 K (vibrations below 60 cm^-1 counted as 60): 574.9 J/(mol K)
Rotational constants (GHz): 0.673, 0.193, 0.164

## O=C(O)COC(=O)[C@@H](O)c1ccccc1, C10H10O5

Frequencies (harmonic, cm-1): 26, 28, 44, 55, 83, 105, 200, 217, 254, 302, 330, 358, 402, 413, 423, 501, 512, 527, 597, 626, 641, 669, 674, 709, 748, 797, 860, 873, 885, 917, 947, 991, 1008, 1019, 1048, 1057, 1080, 1098, 1147, 1171, 1174, 1196, 1221, 1244, 1283, 1304, 1320, 1341, 1347, 1376, 1436, 1445, 1472, 1489, 1532, 1637, 1653, 1793, 1847, 3031, 3095, 3157, 3176, 3185, 3194, 3205, 3211, 3746, 3775
Zero-point energy: 504 kJ/mol
Entropy at 298.15 K (vibrations below 60 cm^-1 counted as 60): 493.5 J/(mol K)
Rotational constants (GHz): 1.299, 0.316, 0.284